**Conformers, computed (gas phase, atoms numbered as in the SMILES, hydrogens last, machine-learned potential, ±0.004 eV)**

O=C[C@H]1CCC[C@H](C(=O)OCCO)[C@@H]1/C=N\O:

{"conformer": "1", "shape": "O1-C2-C3-C4 5°; C6-C7-C8-O9 -116°; C7-C8-O10-C11 -176°; C8-O10-C11-C12 79°; O10-C11-C12-O13 63°; C2 on C3 equatorial; C8 on C7 axial; C15 on C14 equatorial", "energy_above_the_lowest_ev": 0.000}
{"conformer": "2", "shape": "O1-C2-C3-C4 -127°; C6-C7-C8-O9 -5°; C7-C8-O10-C11 176°; C8-O10-C11-C12 -171°; O10-C11-C12-O13 65°; C2 on C3 axial; C8 on C7 equatorial; C15 on C14 axial", "energy_above_the_lowest_ev": 0.027}
{"conformer": "3", "shape": "O1-C2-C3-C4 4°; C6-C7-C8-O9 83°; C7-C8-O10-C11 -176°; C8-O10-C11-C12 79°; O10-C11-C12-O13 61°; C2 on C3 equatorial; C8 on C7 axial; C15 on C14 equatorial", "energy_above_the_lowest_ev": 0.056}
{"conformer": "4", "shape": "O1-C2-C3-C4 -116°; C6-C7-C8-O9 -122°; C7-C8-O10-C11 179°; C8-O10-C11-C12 -180°; O10-C11-C12-O13 64°", "energy_above_the_lowest_ev": 0.134}
{"conformer": "5", "shape": "O1-C2-C3-C4 6°; C6-C7-C8-O9 -128°; C7-C8-O10-C11 177°; C8-O10-C11-C12 -179°; O10-C11-C12-O13 63°", "energy_above_the_lowest_ev": 0.149}

O=C[C@H]1CCC[C@@H](C(=O)OCCO)[C@H]1/C=N/O:

{"conformer": "1", "shape": "O1-C2-C3-C4 1°; C6-C7-C8-O9 15°; C7-C8-O10-C11 -176°; C8-O10-C11-C12 81°; O10-C11-C12-O13 -82°; C2 on C3 equatorial; C8 on C7 equatorial; C15 on C14 axial; hydrogen bond O13-H···O9 1.96 Å; hydrogen bond O17-H···O13 2.20 Å", "energy_above_the_lowest_ev": 0.000}
{"conformer": "2", "shape": "O1-C2-C3-C4 178°; C6-C7-C8-O9 133°; C7-C8-O10-C11 -178°; C8-O10-C11-C12 179°; O10-C11-C12-O13 -64°; C2 on C3 equatorial; C8 on C7 equatorial; C15 on C14 axial", "energy_above_the_lowest_ev": 0.116}
{"conformer": "3", "shape": "O1-C2-C3-C4 178°; C6-C7-C8-O9 -6°; C7-C8-O10-C11 -178°; C8-O10-C11-C12 75°; O10-C11-C12-O13 52°; C2 on C3 equatorial; C8 on C7 equatorial; C15 on C14 axial", "energy_above_the_lowest_ev": 0.136}
{"conformer": "4", "shape": "O1-C2-C3-C4 6°; C6-C7-C8-O9 13°; C7-C8-O10-C11 -174°; C8-O10-C11-C12 -85°; O10-C11-C12-O13 -178°; C2 on C3 equatorial; C8 on C7 equatorial; C15 on C14 axial", "energy_above_the_lowest_ev": 0.158}
{"conformer": "5", "shape": "O1-C2-C3-C4 17°; C6-C7-C8-O9 97°; C7-C8-O10-C11 173°; C8-O10-C11-C12 -78°; O10-C11-C12-O13 -57°; C2 on C3 axial; C8 on C7 axial; C15 on C14 equatorial", "energy_above_the_lowest_ev": 0.179}

O=C[C@H]1CCC[C@H](/C=N/[C@]2(NC(=O)c3cnncn3)COCN2)C1:

{"conformer": "1", "shape": "O1-C2-C3-C4 -131°; C6-C7-C8-N9 -4°; C8-N9-C10-N11 93°; N9-C10-N11-C12 -74°; C10-N11-C12-O13 -8°; C2 on C3 axial; C8 on C7 equatorial", "energy_above_the_lowest_ev": 0.000}
{"conformer": "2", "shape": "O1-C2-C3-C4 -132°; C6-C7-C8-N9 -48°; C8-N9-C10-N11 -2°; N9-C10-N11-C12 -74°; C10-N11-C12-O13 0°; C2 on C3 axial; C8 on C7 equatorial", "energy_above_the_lowest_ev": 0.005}
{"conformer": "3", "shape": "O1-C2-C3-C4 -129°; C6-C7-C8-N9 -119°; C8-N9-C10-N11 -121°; N9-C10-N11-C12 178°; C10-N11-C12-O13 -3°; C2 on C3 axial; C8 on C7 equatorial; hydrogen bond N23-H···O13 2.17 Å", "energy_above_the_lowest_ev": 0.031}
{"conformer": "4", "shape": "O1-C2-C3-C4 -130°; C6-C7-C8-N9 -121°; C8-N9-C10-N11 -172°; N9-C10-N11-C12 176°; C10-N11-C12-O13 6°; C2 on C3 axial; C8 on C7 equatorial", "energy_above_the_lowest_ev": 0.089}

O=C[C@H]1CCC[C@H](/C=N/[C@@]2(NC(=O)c3cnncn3)COCN2)C1:

{"conformer": "1", "shape": "O1-C2-C3-C4 -130°; C6-C7-C8-N9 -117°; C8-N9-C10-N11 -91°; N9-C10-N11-C12 76°; C10-N11-C12-O13 7°; C2 on C3 axial; C8 on C7 equatorial", "energy_above_the_lowest_ev": 0.000}
{"conformer": "2", "shape": "O1-C2-C3-C4 -123°; C6-C7-C8-N9 9°; C8-N9-C10-N11 -90°; N9-C10-N11-C12 77°; C10-N11-C12-O13 5°; C2 on C3 equatorial; C8 on C7 axial", "energy_above_the_lowest_ev": 0.029}
{"conformer": "3", "shape": "O1-C2-C3-C4 -131°; C6-C7-C8-N9 -119°; C8-N9-C10-N11 2°; N9-C10-N11-C12 -80°; C10-N11-C12-O13 5°; C2 on C3 axial; C8 on C7 equatorial; hydrogen bond N23-H···O13 2.20 Å", "energy_above_the_lowest_ev": 0.169}
{"conformer": "4", "shape": "O1-C2-C3-C4 -131°; C6-C7-C8-N9 -127°; C8-N9-C10-N11 94°; N9-C10-N11-C12 -63°; C10-N11-C12-O13 -3°; C2 on C3 axial; C8 on C7 equatorial", "energy_above_the_lowest_ev": 0.193}
{"conformer": "5", "shape": "O1-C2-C3-C4 -123°; C6-C7-C8-N9 -3°; C8-N9-C10-N11 141°; N9-C10-N11-C12 -177°; C10-N11-C12-O13 3°; hydrogen bond N23-H···O13 2.26 Å", "energy_above_the_lowest_ev": 0.233}